Reaction enthalpies from bond strengths (calculated, gas phase, 298.15 K, bond dissociation enthalpies in kcal/mol, ±0.6 kcal/mol)

COC(C)(OC)[N+](=O)[O-] + hydrogen, [H][H] -> COC(C)OC + O=[NH+][O-]
Broken: C-N in COC(C)(OC)[N+](=O)[O-] 58.6, H-H in hydrogen, [H][H] 104.1
Formed: C-H in COC(C)OC 96.0, N-H in O=[NH+][O-] 70.4
ΔH = 162.7 - 166.4 = -3.7 kcal/mol

COC(C=O)(CN(C)C)OC + ammonia, N -> formamide, NC=O + COC(CN(C)C)OC
Broken: C-C in COC(C=O)(CN(C)C)OC 76.5, N-H in ammonia, N 107.2
Formed: C-N in formamide, NC=O 99.4, C-H in COC(CN(C)C)OC 94.6
ΔH = 183.7 - 194.0 = -10.3 kcal/mol

COC(CBr)(OC)S(C)(=O)=O + chlorine, ClCl -> hydrogen chloride, Cl + COC(CBr)(OC)S(=O)(=O)CCl
Broken: H-C in COC(CBr)(OC)S(C)(=O)=O 104.1, Cl-Cl in chlorine, ClCl 57.8
Formed: H-Cl in hydrogen chloride, Cl 103.0, C-Cl in COC(CBr)(OC)S(=O)(=O)CCl 81.4
ΔH = 161.9 - 184.4 = -22.5 kcal/mol

COC(CC#N)(Cc1ccc(C#N)cc1)OC + hydrogen bromide, Br -> N#Cc1ccc(CBr)cc1 + COC(CC#N)OC
Broken: C-C in COC(CC#N)(Cc1ccc(C#N)cc1)OC 76.5, Br-H in hydrogen bromide, Br 87.2
Formed: C-Br in N#Cc1ccc(CBr)cc1 57.1, C-H in COC(CC#N)OC 96.3
ΔH = 163.7 - 153.4 = 10.3 kcal/mol